## Bonds broken and formed, computed (gas phase, 298.15 K, bond dissociation enthalpies in kJ/mol, ±2 kJ/mol)

C=CCC(=O)C(=O)c1ccc(Cl)cc1 + O → C=CCC(=O)C(=O)O + Clc1ccccc1; broken C-C in C=CCC(=O)C(=O)c1ccc(Cl)cc1 406.6, O-H in O 496.4; formed C-O in C=CCC(=O)C(=O)O 449.7, C-H in Clc1ccccc1 474.5; ΔH 903.0 - 924.2 = -21.2 kJ/mol

N#Cc1ccc(N2C=CNC=C2)cc1 + S → SN1C=CNC=C1 + N#Cc1ccccc1; broken N-C in N#Cc1ccc(N2C=CNC=C2)cc1 278.0, S-H in S 380.5; formed N-S in SN1C=CNC=C1 120.4, C-H in N#Cc1ccccc1 473.4; ΔH 658.5 - 593.8 = 64.7 kJ/mol

CCc1cccc2cc(S)[nH]c12 + BrBr → Br + Sc1cc2cccc(CCBr)c2[nH]1; broken H-C in CCc1cccc2cc(S)[nH]c12 421.8, Br-Br in BrBr 192.5; formed H-Br in Br 364.7, C-Br in Sc1cc2cccc(CCBr)c2[nH]1 296.5; ΔH 614.3 - 661.2 = -46.9 kJ/mol

CC(=O)OC(CC#N)CN(C)C + C → CCC(CN(C)C)OC(C)=O + C#N; broken C-C in CC(=O)OC(CC#N)CN(C)C 510.3, C-H in C 438.0; formed C-C in CCC(CN(C)C)OC(C)=O 380.8, C-H in C#N 528.3; ΔH 948.3 - 909.1 = 39.2 kJ/mol

CC(=O)NCNC(=O)OCO + N → CN + O=CNCNC(=O)OCO; broken C-C in CC(=O)NCNC(=O)OCO 375.1, N-H in N 448.6; formed C-N in CN 352.4, C-H in O=CNCNC(=O)OCO 397.4; ΔH 823.7 - 749.8 = 73.9 kJ/mol